**Calculated geometry (gas phase, Å, at the energy minimum)**

c1ccc(CO[C@@H]2CC[C@H]3c4nnccc4OC[C@H]3C2)nc1, C17H19N3O2:

41
C17H19N3O2
C 3.262 -0.580 -3.405
C 2.399 0.230 -4.134
C 1.843 1.335 -3.509
C 2.166 1.593 -2.177
C 1.546 2.763 -1.459
O 0.148 2.604 -1.276
C -0.225 1.428 -0.567
C -1.739 1.367 -0.580
C -2.223 0.112 0.135
C -1.722 0.069 1.583
C -2.115 -1.217 2.252
N -3.391 -1.341 2.616
N -3.828 -2.440 3.220
C -2.955 -3.416 3.471
C -1.611 -3.367 3.132
C -1.172 -2.230 2.485
O 0.129 -2.139 2.140
C 0.475 -1.057 1.264
C -0.203 0.237 1.677
C 0.301 1.430 0.864
N 2.990 0.814 -1.467
C 3.524 -0.246 -2.084
H 3.723 -1.451 -3.847
H 2.169 0.006 -5.165
H 1.162 1.994 -4.030
H 2.066 2.903 -0.510
H 1.650 3.671 -2.051
H 0.166 0.553 -1.101
H -2.127 2.260 -0.084
H -2.090 1.386 -1.611
H -3.311 0.060 0.145
H -1.873 -0.774 -0.403
H -2.207 0.883 2.128
H -3.370 -4.280 3.972
H -0.933 -4.177 3.356
H 1.557 -0.973 1.328
H 0.210 -1.345 0.244
H 0.061 0.403 2.726
H -0.035 2.356 1.337
H 1.392 1.430 0.870
H 4.190 -0.854 -1.486

Rotational constants (GHz): 0.629, 0.150, 0.135

C#C[C@@H]1CNN(CN[C@H]2COc3cnccc32)C1, C13H16N4O:

34
C13H16N4O
C -3.654 -3.774 -0.948
C -2.882 -2.853 -1.044
C -1.919 -1.763 -1.151
C -0.535 -2.219 -1.710
N 0.404 -2.096 -0.597
N -0.101 -0.928 0.065
C 0.594 -0.703 1.319
N 1.968 -0.296 1.184
C 2.232 0.884 0.365
C 2.004 0.781 -1.169
O 0.873 1.615 -1.516
C 0.567 2.342 -0.419
C -0.408 3.329 -0.360
N -0.641 3.996 0.773
C 0.084 3.694 1.856
C 1.072 2.712 1.880
C 1.312 2.025 0.704
C -1.532 -1.173 0.219
H -4.343 -4.578 -0.865
H -2.331 -0.983 -1.790
H -0.548 -3.238 -2.085
H -0.220 -1.542 -2.500
H 0.244 -2.897 0.027
H 0.579 -1.612 1.940
H 0.037 0.072 1.845
H 2.525 -1.070 0.850
H 3.272 1.151 0.552
H 1.789 -0.235 -1.483
H 2.865 1.173 -1.710
H -1.003 3.586 -1.226
H -0.139 4.266 2.747
H 1.618 2.495 2.787
H -2.058 -0.250 0.453
H -1.727 -1.912 1.011

Rotational constants (GHz): 0.785, 0.272, 0.249

O=[N+]([O-])c1ccc(CS(=O)(=O)[C@@H]2CC[C@@H]3CC[C@@H]32)cc1F, C14H16FNO4S:

37
C14H16FNO4S
O 4.349 2.761 2.684
N 3.319 2.474 3.269
O 3.213 2.287 4.474
C 2.108 2.306 2.467
C 1.152 1.401 2.902
C 0.011 1.192 2.145
C -0.194 1.901 0.961
C -1.432 1.663 0.149
S -1.124 1.028 -1.498
O -2.407 0.710 -2.056
O -0.272 1.964 -2.176
C -0.184 -0.458 -1.233
C 0.014 -1.221 -2.548
C 0.586 -2.552 -2.052
C -0.206 -2.862 -0.785
C -1.660 -3.339 -1.012
C -2.200 -1.996 -0.468
C -0.748 -1.490 -0.253
C 0.756 2.834 0.546
C 1.902 3.027 1.295
F 2.774 3.941 0.892
H 1.323 0.875 3.829
H -0.731 0.482 2.483
H -2.107 0.960 0.635
H -1.976 2.587 -0.053
H 0.782 -0.099 -0.869
H 0.664 -0.694 -3.242
H -0.954 -1.368 -3.031
H 1.644 -2.425 -1.813
H 0.504 -3.345 -2.796
H 0.358 -3.458 -0.070
H -1.899 -3.530 -2.058
H -1.943 -4.211 -0.429
H -2.752 -2.091 0.465
H -2.794 -1.412 -1.165
H -0.499 -1.241 0.776
H 0.625 3.400 -0.365

Rotational constants (GHz): 0.522, 0.161, 0.146

O=[N+]([O-])c1ccc(CS(=O)(=O)[C@@H]2CC[C@@H]3CC[C@H]32)cc1F, C14H16FNO4S:

37
C14H16FNO4S
O -2.215 -1.505 -5.412
N -2.375 -1.671 -4.211
O -3.415 -2.019 -3.676
C -1.227 -1.401 -3.348
C -0.300 -0.451 -3.759
C 0.779 -0.139 -2.949
C 0.950 -0.795 -1.727
C 2.095 -0.453 -0.824
S 1.976 1.188 -0.109
O 3.029 1.287 0.861
O 1.909 2.134 -1.188
C 0.415 1.176 0.734
C 0.210 2.550 1.483
C -0.318 2.227 2.924
C -0.789 0.802 2.724
C -0.828 -0.536 3.507
C -0.311 -1.193 2.183
C 0.311 0.195 1.885
C 0.033 -1.766 -1.335
C -1.054 -2.062 -2.139
F -1.892 -3.011 -1.738
H -0.450 0.034 -4.711
H 1.479 0.626 -3.250
H 3.045 -0.413 -1.358
H 2.186 -1.149 0.007
H -0.346 1.022 -0.031
H 1.144 3.108 1.523
H -0.505 3.152 0.929
H 0.499 2.271 3.645
H -1.086 2.935 3.227
H -1.695 0.820 2.106
H -1.783 -0.871 3.902
H -0.065 -0.579 4.282
H -1.145 -1.425 1.522
H 0.357 -2.048 2.262
H 1.237 0.266 2.464
H 0.149 -2.307 -0.407

Rotational constants (GHz): 0.469, 0.177, 0.149

C[S@@](=O)CSC(=O)CC1CC1, C7H12O2S2:

23
C7H12O2S2
C 1.454 -1.015 -1.937
S 0.078 -1.382 -3.030
O 0.452 -2.596 -3.791
C -1.082 -1.960 -1.753
S -1.716 -0.630 -0.735
C -0.721 -0.855 0.728
O 0.076 -1.749 0.860
C -0.947 0.227 1.755
C 0.252 1.146 1.779
C 0.067 2.580 2.175
C 0.360 2.229 0.741
H 2.272 -0.709 -2.585
H 1.714 -1.915 -1.385
H 1.186 -0.203 -1.264
H -1.905 -2.411 -2.302
H -0.586 -2.700 -1.124
H -1.083 -0.255 2.723
H -1.848 0.794 1.516
H 1.174 0.669 2.079
H 0.848 3.050 2.753
H -0.935 2.904 2.415
H -0.447 2.318 0.028
H 1.339 2.465 0.352

Rotational constants (GHz): 1.612, 0.437, 0.404

CCc1ccnc(S)n1, C6H8N2S:

17
C6H8N2S
C -0.776 -1.807 -1.545
C 0.418 -0.856 -1.500
C 0.314 0.071 -0.328
C -0.111 1.391 -0.453
C -0.217 2.134 0.710
N 0.075 1.639 1.914
C 0.476 0.366 1.918
S 0.892 -0.369 3.458
N 0.608 -0.446 0.870
H -1.708 -1.254 -1.657
H -0.831 -2.383 -0.623
H -0.688 -2.499 -2.380
H 1.339 -1.428 -1.400
H 0.475 -0.275 -2.421
H -0.348 1.816 -1.417
H -0.546 3.165 0.689
H 0.629 0.735 4.164

Rotational constants (GHz): 2.412, 0.971, 0.731